Distorted molecules, computed positions (pm) and forces (nN, ±0.014). Atoms in the order of the SMILES, hydrogens last

C=CCOC(=O)C[N+](=O)[O-]:

Energy above the relaxed shape: 281 zJ

atom	x (pm)	y (pm)	z (pm)	Fx (nN)	Fy (nN)	Fz (nN)
C1	-114.5	-233.9	-52.5	5.460	12.202	7.104
C2	-112.9	-187.2	83.1	-4.520	-10.744	-9.422
C3	-58.9	-71.4	126.8	1.735	9.309	9.125
O4	-2.2	10.8	26.8	-0.834	-2.270	-0.757
C5	64.4	114.5	65.8	1.040	2.146	3.545
O6	79.8	159.4	177.9	-0.776	-1.655	-0.466
C7	126.8	187.5	-42.5	-5.549	2.804	-4.713
N8	81.8	128.9	-180.6	-3.951	6.734	3.745
O9	-21.2	173.2	-233.9	1.318	-0.747	1.137
O10	156.3	52.1	-223.7	4.518	-5.962	-3.849
H11	-159.4	-314.2	-82.8	-3.888	-7.238	-2.294
H12	-66.9	-162.6	-125.9	-0.983	-1.964	1.095
H13	-166.4	-252.3	153.5	0.726	0.862	-0.010
H14	-138.6	-3.6	188.3	2.277	-2.267	-2.408
H15	17.0	-85.1	212.9	-1.193	0.077	-2.269
H16	83.8	290.4	-44.0	0.951	-1.139	0.307
H17	229.4	186.1	-41.6	3.668	-0.144	0.134

CC(=O)CCC(O)(O)O:

Energy above the relaxed shape: 134 zJ

atom	x (pm)	y (pm)	z (pm)	Fx (nN)	Fy (nN)	Fz (nN)
C1	245.6	-57.8	-146.5	4.113	-0.154	1.865
C2	134.7	10.1	-73.4	-2.308	-5.850	-3.040
O3	152.3	98.4	0.7	1.697	5.919	4.373
C4	-1.9	-48.7	-91.4	-0.371	-4.423	0.670
C5	-122.0	23.7	-38.4	2.141	2.480	2.352
C6	-127.1	34.9	114.2	-3.500	-0.982	2.364
O7	-102.0	-90.0	161.2	0.940	-2.342	4.567
O8	-261.2	61.7	155.1	0.269	0.675	-0.764
O9	-52.0	133.0	181.0	0.988	-0.828	-2.713
H10	344.2	-5.8	-111.8	-2.700	-1.647	-1.208
H11	236.5	-48.0	-253.6	-0.161	-0.124	-0.431
H12	252.4	-167.6	-118.5	-0.374	2.092	-0.637
H13	-12.9	-72.6	-194.7	-0.378	0.282	-1.736
H14	-3.7	-158.3	-49.7	0.578	3.132	-0.473
H15	-118.6	128.9	-57.7	-0.144	1.144	-1.939
H16	-213.2	-17.9	-73.0	-1.088	-0.594	-0.227
H17	-118.8	-89.6	262.1	0.605	0.195	-4.040
H18	-257.6	149.2	193.7	-0.246	0.306	0.068
H19	30.0	133.7	126.9	-0.059	0.721	0.946

c1csc([C@@H]2COO2)c1:

Energy above the relaxed shape: 204 zJ

atom	x (pm)	y (pm)	z (pm)	Fx (nN)	Fy (nN)	Fz (nN)
C1	196.9	-73.4	130.8	5.319	-0.318	-0.566
C2	260.1	-4.8	27.4	-8.850	0.280	0.666
S3	136.7	78.5	-72.9	1.942	-1.977	2.198
C4	10.5	10.4	19.4	2.295	-3.506	5.189
C5	-129.5	33.3	-12.3	-3.401	-1.462	1.544
C6	-183.9	10.4	-154.2	6.715	8.106	1.265
O7	-243.3	143.6	-142.3	-2.095	-0.333	-1.104
O8	-163.3	173.1	-24.8	1.005	0.311	0.448
C9	62.7	-73.0	135.0	-3.852	6.011	-8.480
H10	256.2	-128.5	201.8	0.288	-0.114	0.217
H11	357.6	8.7	12.9	5.786	0.896	-1.080
H12	-203.2	-11.6	65.4	2.349	0.654	-1.651
H13	-101.4	29.0	-227.4	-1.072	-1.791	0.406
H14	-250.9	-60.4	-170.9	-4.333	-5.062	-1.499
H15	-2.0	-127.5	192.4	-2.096	-1.692	2.445